# Computed bond lengths and angles (isolated molecules, atoms numbered as in the SMILES, hydrogens last)

## O=C(O)[C@H]1CCC(=O)[C@@H](C(=O)O)C1

bond,length (Å)
O1=C2,1.202
C2-O3,1.347
C2-C4,1.509
C4-C5,1.522
C5-C6,1.531
C6-C7,1.504
C7=O8,1.218
C7-C9,1.516
C9-C10,1.532
C10=O11,1.201
C10-O12,1.329
C9-C13,1.539
C13-C4,1.532

angle,value (degrees)
O1-C2-O3,123.0
O1-C2-C4,125.5
O3-C2-C4,111.5
C2-C4-C5,110.9
C2-C4-C13,109.1
C5-C4-C13,110.9
C4-C5-C6,110.9
C5-C6-C7,111.0
C6-C7-O8,121.8
C6-C7-C9,114.8
O8-C7-C9,123.5
C7-C9-C10,118.3
C7-C9-C13,109.5
C10-C9-C13,109.3

## CC[C@H]1S[C@H]2CC[C@H](CN)CCC[C@@H]12

bond,length (Å)
C1-C2,1.521
C2-C3,1.518
C3-S4,1.837
S4-C5,1.842
C5-C6,1.525
C6-C7,1.529
C7-C8,1.528
C8-C9,1.528
C9-N10,1.461
C8-C11,1.539
C11-C12,1.526
C12-C13,1.525
C13-C14,1.520
C14-C3,1.548
C14-C5,1.557

angle,value (degrees)
C1-C2-C3,111.6
C2-C3-S4,113.2
C2-C3-C14,117.8
S4-C3-C14,90.9
C3-S4-C5,78.2
S4-C5-C6,112.8
S4-C5-C14,90.4
C6-C5-C14,119.7
C5-C6-C7,115.8
C6-C7-C8,117.3
C7-C8-C9,110.2
C7-C8-C11,113.0
C9-C8-C11,109.8
C8-C9-N10,111.6

## C=CCN/C=C/c1ccc(Cl)cc1

bond,length (Å)
C1=C2,1.331
C2-C3,1.495
C3-N4,1.448
N4-C5,1.378
C5=C6,1.346
C6-C7,1.463
C7:C8,1.399
C8:C9,1.388
C9:C10,1.387
C10-Cl11,1.733
C10:C12,1.389
C12:C13,1.387
C13:C7,1.401

angle,value (degrees)
C1-C2-C3,123.6
C2-C3-N4,110.1
C3-N4-C5,119.8
N4-C5-C6,126.2
C5-C6-C7,123.8
C6-C7-C8,119.4
C6-C7-C13,122.9
C8-C7-C13,117.7
C7-C8-C9,121.7
C8-C9-C10,119.2
C9-C10-Cl11,119.7
C9-C10-C12,120.7
Cl11-C10-C12,119.6
C10-C12-C13,119.4

## C=CCN/C=C\c1ccc(Cl)cc1

bond,length (Å)
C1=C2,1.331
C2-C3,1.504
C3-N4,1.449
N4-C5,1.383
C5=C6,1.347
C6-C7,1.464
C7:C8,1.402
C8:C9,1.387
C9:C10,1.390
C10-Cl11,1.732
C10:C12,1.386
C12:C13,1.391
C13:C7,1.401

angle,value (degrees)
C1-C2-C3,125.0
C2-C3-N4,115.7
C3-N4-C5,117.6
N4-C5-C6,127.8
C5-C6-C7,126.6
C6-C7-C8,119.5
C6-C7-C13,122.9
C8-C7-C13,117.7
C7-C8-C9,121.6
C8-C9-C10,119.2
C9-C10-Cl11,119.6
C9-C10-C12,120.8
Cl11-C10-C12,119.7
C10-C12-C13,119.4

## CC(=O)NCCF

bond,length (Å)
C1-C2,1.508
C2=O3,1.219
C2-N4,1.361
N4-C5,1.445
C5-C6,1.508
C6-F7,1.392

angle,value (degrees)
C1-C2-O3,122.2
C1-C2-N4,115.7
O3-C2-N4,122.1
C2-N4-C5,120.7
N4-C5-C6,112.2
C5-C6-F7,109.0

## NCCC(=O)c1cccc(O)c1

bond,length (Å)
N1-C2,1.460
C2-C3,1.517
C3-C4,1.512
C4=O5,1.217
C4-C6,1.495
C6:C7,1.393
C7:C8,1.392
C8:C9,1.386
C9:C10,1.394
C10-O11,1.362
C10:C12,1.385
C12:C6,1.396

angle,value (degrees)
N1-C2-C3,110.1
C2-C3-C4,112.6
C3-C4-O5,121.1
C3-C4-C6,118.6
O5-C4-C6,120.3
C4-C6-C7,122.4
C4-C6-C12,117.7
C7-C6-C12,120.0
C6-C7-C8,119.5
C7-C8-C9,120.7
C8-C9-C10,119.5
C9-C10-O11,117.1
C9-C10-C12,120.3
O11-C10-C12,122.6